Computed conformers of C=C/C=C/C=C/C=C\[C@@H]1CO1 (gas phase, atoms numbered as in the SMILES, hydrogens last, ±0.4 kJ/mol)

conformer,shape,energy above the lowest (kJ/mol)
1,C1-C2-C3-C4 -180°; C3-C4-C5-C6 -180°; C5-C6-C7-C8 179°; C7-C8-C9-C10 -149°,0.0
2,C1-C2-C3-C4 180°; C3-C4-C5-C6 179°; C5-C6-C7-C8 179°; C7-C8-C9-C10 72°,4.5
3,C1-C2-C3-C4 26°; C3-C4-C5-C6 -180°; C5-C6-C7-C8 180°; C7-C8-C9-C10 -151°,13.1
4,C1-C2-C3-C4 -179°; C3-C4-C5-C6 -180°; C5-C6-C7-C8 -36°; C7-C8-C9-C10 177°,13.3
5,C1-C2-C3-C4 24°; C3-C4-C5-C6 -180°; C5-C6-C7-C8 179°; C7-C8-C9-C10 79°,17.7